Calculated geometry (gas phase, Å, at the energy minimum)

30
C9H16BNO3
H 2.899 -1.780 -0.283
H -2.063 0.515 1.860
H -4.106 -0.411 1.019
O 0.294 -1.158 -2.136
O -0.735 -2.263 1.445
C 2.363 2.550 -1.149
H 1.778 0.083 0.346
H -1.484 -2.406 0.860
C 1.053 2.476 -0.927
C -2.295 -0.329 -0.062
H 0.014 1.766 1.447
H 2.835 3.498 -1.361
H -4.173 -1.023 -0.724
N 1.145 0.077 -0.435
H 0.916 -1.370 2.892
C -3.592 -0.605 0.086
H 2.316 -2.697 -1.692
B -0.505 -0.935 1.653
C 0.282 1.223 -0.617
H -0.341 0.980 -1.478
H 1.479 -2.827 -0.142
H 2.991 1.670 -1.137
C -0.611 1.445 0.610
C 2.017 -2.149 -0.804
H -1.291 2.269 0.382
C -1.414 0.205 1.030
C 1.079 -1.040 -1.209
O 0.513 -0.592 2.501
H 0.455 3.380 -0.960
H -1.819 -0.549 -1.014
SMILES: C=C[C@H](C[C@@H](C=C)B(O)O)NC(C)=O